Calculated conformers (isolated molecules, atoms numbered as in the SMILES, hydrogens last, ±0.1 kcal/mol)

FC(F)[C@@H]1CC[C@@H]2CCOC[C@H]2CC1

conformer: shape, ΔE (kcal/mol)
1: F1-C2-C4-C5 -178°; C6 on C7 equatorial; C13 on C12 equatorial, 0.00
2: F1-C2-C4-C5 59°; C6 on C7 equatorial; C13 on C12 equatorial, 0.85
3: F1-C2-C4-C5 -176°; C6 on C7 equatorial; C13 on C12 equatorial, 2.41
4: F1-C2-C4-C5 65°, 4.96
5: F1-C2-C4-C5 57°, 5.19

FC(F)[C@@H]1CC[C@@H]2CNCC[C@@H]21

1: F1-C2-C4-C5 -64°; C6 on C7 axial; C4 on C12 equatorial, 0.00
2: F1-C2-C4-C5 -63°; C6 on C7 axial; C4 on C12 equatorial, 0.98
3: F1-C2-C4-C5 175°; C6 on C7 axial; C4 on C12 equatorial, 1.41
4: F1-C2-C4-C5 175°; C6 on C7 axial; C4 on C12 equatorial, 2.32
5: F1-C2-C4-C5 -60°; C6 on C7 equatorial; C4 on C12 axial, 5.15

FC(F)[C@@H]1CC[C@@H]2OCC[C@@H]21

1: F1-C2-C4-C5 179°, 0.00
2: F1-C2-C4-C5 172°, 1.31

FC(F)[C@@H]1CCC[C@@](C#Cc2cccc(Br)n2)(OC(F)(F)F)CO1

1: F1-C2-C4-C5 59°; C7-C8-O18-C19 -159°; C8-O18-C19-F20 78°, 0.00
2: F1-C2-C4-C5 -60°; C7-C8-O18-C19 -158°; C8-O18-C19-F20 -163°, 0.05
3: F1-C2-C4-C5 -60°; C7-C8-O18-C19 -49°; C8-O18-C19-F20 79°, 0.53
4: F1-C2-C4-C5 -68°; C7-C8-O18-C19 -90°; C8-O18-C19-F20 45°, 1.00
5: F1-C2-C4-C5 -176°; C7-C8-O18-C19 -90°; C8-O18-C19-F20 45°, 1.41